Heats of reaction, calculated (isolated molecules, 298.15 K, from a machine-learned potential, ±0.8 kcal/mol)

reaction,type,reaction enthalpy (kcal/mol),ΔG (kcal/mol)
CC(=O)Nc1ccc(C(C)(C)C)[nH]1 + water (O) ⇌ acetic acid (CC(=O)O) + CC(C)(C)c1ccc(N)[nH]1,hydrolysis of the C(=O)-N bond,6.6,4.2
C=CC=CC(=O)CCC=C + hydrogen ([H][H]) ⇌ C=CCCC(=O)CCC=C,hydrogenation of the C=C bond,-23.2,-15.1
O=[N+]([O-])c1ccc(O)cn1 + nitric acid (O[N+](=O)[O-]) ⇌ O=[N+]([O-])c1cc([N+](=O)[O-])c(O)cn1 + water (O),nitration of the aromatic ring with nitric acid,-28.1,-26.2